Vibrations (computed, gas phase, harmonic)

O=C1N[C@H](CF)[C@@H]1O, C4H6FNO2

Frequencies (harmonic, cm-1): 62, 111, 155, 178, 256, 299, 414, 478, 510, 557, 719, 780, 874, 906, 958, 1060, 1079, 1131, 1172, 1190, 1216, 1259, 1286, 1333, 1365, 1386, 1407, 1446, 1511, 1860, 3065, 3081, 3092, 3148, 3625, 3822
Zero-point energy: 2.901 eV
Entropy at 298.15 K (vibrations below 60 cm^-1 counted as 60): 370.2 J/(mol K)
Rotational constants (GHz): 3.542, 1.508, 1.186

O=C1N[C@H](CF)[C@@H]1S, C4H6FNOS

Frequencies (harmonic, cm-1): 55, 98, 114, 156, 169, 274, 409, 452, 464, 527, 644, 758, 774, 873, 924, 988, 1038, 1060, 1083, 1140, 1178, 1202, 1248, 1263, 1298, 1371, 1386, 1444, 1509, 1863, 2687, 3072, 3083, 3118, 3141, 3620
Zero-point energy: 2.758 eV
Entropy at 298.15 K (vibrations below 60 cm^-1 counted as 60): 386.2 J/(mol K)
Rotational constants (GHz): 2.297, 1.356, 0.942

O=C1N[C@H](CF)[C@@H]1c1ccccc1, C10H10FNO

Frequencies (harmonic, cm-1): 30, 53, 71, 106, 132, 195, 266, 284, 388, 404, 410, 466, 491, 532, 608, 628, 705, 711, 746, 792, 819, 863, 894, 937, 953, 992, 996, 1009, 1021, 1054, 1060, 1078, 1103, 1138, 1170, 1176, 1199, 1206, 1226, 1264, 1286, 1318, 1342, 1367, 1374, 1391, 1444, 1485, 1508, 1536, 1630, 1654, 1853, 3065, 3073, 3090, 3129, 3165, 3184, 3192, 3200, 3210, 3627
Zero-point energy: 4.978 eV
Entropy at 298.15 K (vibrations below 60 cm^-1 counted as 60): 443.5 J/(mol K)
Rotational constants (GHz): 1.177, 0.597, 0.468

O=C1N[C@H](CO)[C@@H]1C(F)F, C5H7F2NO2

Frequencies (harmonic, cm-1): 62, 73, 102, 133, 154, 227, 253, 321, 384, 410, 468, 530, 543, 677, 695, 804, 867, 909, 970, 1029, 1073, 1078, 1099, 1140, 1169, 1196, 1217, 1235, 1275, 1302, 1357, 1387, 1397, 1405, 1432, 1474, 1526, 1860, 3037, 3070, 3108, 3111, 3118, 3636, 3861
Zero-point energy: 3.482 eV
Entropy at 298.15 K (vibrations below 60 cm^-1 counted as 60): 413.3 J/(mol K)
Rotational constants (GHz): 1.482, 1.274, 0.816

O=C1N[C@H](CO)[C@@H]1CCl, C5H8ClNO2

Frequencies (harmonic, cm-1): 51, 104, 138, 149, 234, 246, 295, 400, 421, 437, 502, 576, 647, 746, 774, 794, 928, 962, 997, 1008, 1095, 1120, 1150, 1175, 1191, 1210, 1239, 1290, 1300, 1346, 1379, 1396, 1420, 1438, 1489, 1520, 1854, 3023, 3074, 3092, 3100, 3112, 3162, 3615, 3795
Zero-point energy: 3.657 eV
Entropy at 298.15 K (vibrations below 60 cm^-1 counted as 60): 397.3 J/(mol K)
Rotational constants (GHz): 1.827, 1.082, 0.720

O=C1N[C@H](CO)[C@H]1F, C4H6FNO2

Frequencies (harmonic, cm-1): 74, 127, 206, 232, 273, 343, 382, 478, 533, 632, 733, 740, 870, 913, 956, 1028, 1081, 1131, 1151, 1183, 1210, 1228, 1275, 1348, 1371, 1378, 1428, 1429, 1511, 1877, 3018, 3079, 3109, 3130, 3612, 3814
Zero-point energy: 2.906 eV
Entropy at 298.15 K (vibrations below 60 cm^-1 counted as 60): 361.8 J/(mol K)
Rotational constants (GHz): 3.117, 1.625, 1.287